Electron affinities of radicals (calculated, isolated molecules, 298.15 K, from a machine-learned potential, ±0.02 eV)

| radical | anion | electron affinity (eV) |
| --- | --- | --- |
| [O]Cc1ccc(C=O)nc1 | O=Cc1ccc(C[O-])cn1 | 2.678 |